Calculated conformers (gas phase, atoms numbered as in the SMILES, hydrogens last, machine-learned potential, ±0.1 kcal/mol):

C=CO[C@H](/C=C\CF)c1ccncc1:

| conformer | shape | ΔE (kcal/mol) |
| --- | --- | --- |
| 1 | C1-C2-O3-C4 -4°; C2-O3-C4-C5 -165°; O3-C4-C5-C6 138°; C5-C6-C7-F8 6°; O3-C4-C9-C10 -156° | 0.00 |
| 2 | C1-C2-O3-C4 -1°; C2-O3-C4-C5 -77°; O3-C4-C5-C6 141°; C5-C6-C7-F8 2°; O3-C4-C9-C10 -158° | 0.21 |
| 3 | C1-C2-O3-C4 2°; C2-O3-C4-C5 -76°; O3-C4-C5-C6 142°; C5-C6-C7-F8 -134°; O3-C4-C9-C10 -155° | 0.42 |
| 4 | C1-C2-O3-C4 -5°; C2-O3-C4-C5 -164°; O3-C4-C5-C6 -7°; C5-C6-C7-F8 -175°; O3-C4-C9-C10 -152° | 0.88 |
| 5 | C1-C2-O3-C4 -4°; C2-O3-C4-C5 -165°; O3-C4-C5-C6 7°; C5-C6-C7-F8 174°; O3-C4-C9-C10 -153° | 0.89 |

C=CO[C@H](/C=C/CN)C(N)=O:

| conformer | shape | ΔE (kcal/mol) |
| --- | --- | --- |
| 1 | C1-C2-O3-C4 9°; C2-O3-C4-C5 -85°; O3-C4-C5-C6 -1°; C5-C6-C7-N8 0°; C6-C7-N8-H20 59° | 0.00 |
| 2 | C1-C2-O3-C4 -6°; C2-O3-C4-C5 -163°; O3-C4-C5-C6 2°; C5-C6-C7-N8 -118°; C6-C7-N8-H20 -62° | 0.18 |
| 3 | C1-C2-O3-C4 -6°; C2-O3-C4-C5 -164°; O3-C4-C5-C6 -1°; C5-C6-C7-N8 4°; C6-C7-N8-H20 67° | 0.20 |
| 4 | C1-C2-O3-C4 8°; C2-O3-C4-C5 -84°; O3-C4-C5-C6 -2°; C5-C6-C7-N8 -125°; C6-C7-N8-H20 66° | 0.33 |
| 5 | C1-C2-O3-C4 -5°; C2-O3-C4-C5 -163°; O3-C4-C5-C6 -128°; C5-C6-C7-N8 -122°; C6-C7-N8-H20 -175° | 0.79 |

C=CO[C@H](/C=C/CN)[C@H]1CO1:

| conformer | shape | ΔE (kcal/mol) |
| --- | --- | --- |
| 1 | C1-C2-O3-C4 8°; C2-O3-C4-C5 -83°; O3-C4-C5-C6 -5°; C5-C6-C7-N8 1°; C6-C7-N8-H20 58° | 0.00 |
| 2 | C1-C2-O3-C4 -6°; C2-O3-C4-C5 -160°; O3-C4-C5-C6 0°; C5-C6-C7-N8 7°; C6-C7-N8-H20 -172° | 0.46 |
| 3 | C1-C2-O3-C4 -5°; C2-O3-C4-C5 -163°; O3-C4-C5-C6 125°; C5-C6-C7-N8 -116°; C6-C7-N8-H20 53° | 0.90 |
| 4 | C1-C2-O3-C4 0°; C2-O3-C4-C5 -77°; O3-C4-C5-C6 128°; C5-C6-C7-N8 3°; C6-C7-N8-H20 -175° | 1.07 |
| 5 | C1-C2-O3-C4 -2°; C2-O3-C4-C5 -155°; O3-C4-C5-C6 4°; C5-C6-C7-N8 -119°; C6-C7-N8-H20 53° | 1.08 |